## Computed reaction enthalpies from bond strengths (gas phase, 298.15 K, bond dissociation enthalpies in kcal/mol, machine-learned potential, ±0.5 kcal/mol)

NC(=O)c1ncccc1C=O + C (methane) → CC(=O)c1cccnc1C(N)=O + [H][H] (hydrogen); broken C-H in NC(=O)c1ncccc1C=O 90.0, C-H in C (methane) 104.7; formed C-C in CC(=O)c1cccnc1C(N)=O 83.4, H-H in [H][H] (hydrogen) 104.1; ΔH 194.7 - 187.5 = 7.2 kcal/mol

CN(C)CNc1cccc(Cl)c1 + [H][H] (hydrogen) → Clc1ccccc1 (chlorobenzene) + CN(C)CN; broken C-N in CN(C)CNc1cccc(Cl)c1 101.4, H-H in [H][H] (hydrogen) 104.1; formed C-H in Clc1ccccc1 (chlorobenzene) 112.9, N-H in CN(C)CN 100.5; ΔH 205.5 - 213.4 = -7.9 kcal/mol